# Bond strengths (calculated, isolated molecules, 298.15 K, some bonds left out, ±2 kJ/mol)

## COc1ccc(C=CC(C=O)C2CCC2)cc1

bond	radicals formed	bond dissociation enthalpy (kJ/mol)
C-O	[CH3] (methyl radical) + [O]c1ccc(C=CC(C=O)C2CCC2)cc1	259.0
C-O	C[O] (methoxy radical) + O=CC(C=Cc1cc[c]cc1)C1CCC1	428.0
C-C	COc1cc[c]cc1 + [CH]=CC(C=O)C1CCC1	494.8
C-C	[CH]=Cc1ccc(OC)cc1 + O=C[CH]C1CCC1	379.3
C-C	COc1ccc(C=C[CH]C2CCC2)cc1 + [CH]=O (formyl radical)	269.8
C-C	COc1ccc(C=C[CH]C=O)cc1 + [CH]1CCC1	272.8
C-H	[CH2]Oc1ccc(C=CC(C=O)C2CCC2)cc1 + [H] (hydrogen atom)	408.8
C-H	COc1[c]cc(C=CC(C=O)C2CCC2)cc1 + [H] (hydrogen atom)	471.2
C-H	COc1c[c]c(C=CC(C=O)C2CCC2)cc1 + [H] (hydrogen atom)	468.9
C-H	COc1ccc([C]=CC(C=O)C2CCC2)cc1 + [H] (hydrogen atom)	438.3
C-H	COc1ccc(C=[C]C(C=O)C2CCC2)cc1 + [H] (hydrogen atom)	455.7
C-H	COc1ccc(C=C[C](C=O)C2CCC2)cc1 + [H] (hydrogen atom)	314.8
C-H	COc1ccc(C=CC([C]=O)C2CCC2)cc1 + [H] (hydrogen atom)	373.1
C-H	COc1ccc(C=CC(C=O)[C]2CCC2)cc1 + [H] (hydrogen atom)	417.5
C-H	COc1ccc(C=CC(C=O)C2[CH]CC2)cc1 + [H] (hydrogen atom)	419.9
C-H	COc1ccc(C=CC(C=O)C2C[CH]C2)cc1 + [H] (hydrogen atom)	418.2

## CC(=O)Nc1ccc(C(C)=O)cc1C#N

bond	radicals formed	bond dissociation enthalpy (kJ/mol)
C-C	[CH3] (methyl radical) + CC(=O)c1ccc(N[C]=O)c(C#N)c1	376.0
C-N	C[C]=O (acetyl radical) + CC(=O)c1ccc([NH])c(C#N)c1	357.1
C-N	CC([NH])=O + CC(=O)c1cc[c]c(C#N)c1	478.3
C-C	CC(=O)Nc1cc[c]cc1C#N + C[C]=O (acetyl radical)	415.2
C-C	CC(=O)Nc1ccc([C]=O)cc1C#N + [CH3] (methyl radical)	358.6
C-C	CC(=O)Nc1[c]cc(C(C)=O)cc1 + [C]#N	563.9
C-H	[CH2]C(=O)Nc1ccc(C(C)=O)cc1C#N + [H] (hydrogen atom)	409.6
N-H	CC(=O)[N]c1ccc(C(C)=O)cc1C#N + [H] (hydrogen atom)	421.6
C-H	CC(=O)Nc1[c]cc(C(C)=O)cc1C#N + [H] (hydrogen atom)	475.6
C-H	CC(=O)Nc1c[c]c(C(C)=O)cc1C#N + [H] (hydrogen atom)	468.5
C-H	[CH2]C(=O)c1ccc(NC(C)=O)c(C#N)c1 + [H] (hydrogen atom)	404.5
C-H	CC(=O)Nc1ccc(C(C)=O)[c]c1C#N + [H] (hydrogen atom)	475.4

## C=CC1CC(F)CCC1=O

bond	radicals formed	bond dissociation enthalpy (kJ/mol)
C-C	[CH]=C (vinyl radical) + O=C1[CH]CC(F)CC1	384.1
C-F	C=CC1C[CH]CCC1=O + [F] (fluorine atom)	481.5
C-H	[CH]=CC1CC(F)CCC1=O + [H] (hydrogen atom)	463.7
C-H	C=[C]C1CC(F)CCC1=O + [H] (hydrogen atom)	456.1
C-H	C=C[C]1CC(F)CCC1=O + [H] (hydrogen atom)	332.3
C-H	C=CC1[CH]C(F)CCC1=O + [H] (hydrogen atom)	419.4
C-H	C=CC1C[C](F)CCC1=O + [H] (hydrogen atom)	417.1
C-H	C=CC1CC(F)[CH]CC1=O + [H] (hydrogen atom)	417.7
C-H	C=CC1CC(F)C[CH]C1=O + [H] (hydrogen atom)	387.8

## ClN1CCN(Cc2ccccc2)CC1

bond	radicals formed	bond dissociation enthalpy (kJ/mol)
Cl-N	[Cl] (chlorine atom) + c1ccc(CN2CC[N]CC2)cc1	248.6
C-N	ClN1CC[N]CC1 + [CH2]c1ccccc1 (benzyl radical)	294.5
C-C	[CH2]N1CCN(Cl)CC1 + [c]1ccccc1 (phenyl radical)	405.2
C-H	ClN1C[CH]N(Cc2ccccc2)CC1 + [H] (hydrogen atom)	391.5
C-H	ClN1CCN([CH]c2ccccc2)CC1 + [H] (hydrogen atom)	355.7
C-H	ClN1CCN(Cc2[c]cccc2)CC1 + [H] (hydrogen atom)	471.4
C-H	ClN1CCN(Cc2c[c]ccc2)CC1 + [H] (hydrogen atom)	470.6
C-H	ClN1CCN(Cc2cc[c]cc2)CC1 + [H] (hydrogen atom)	472.0

## N#Cc1ccc(C(O)S)cc1

bond	radicals formed	bond dissociation enthalpy (kJ/mol)
C-C	[C]#N + OC(S)c1cc[c]cc1	560.8
C-C	N#Cc1cc[c]cc1 + O[CH]S	404.8
C-O	N#Cc1ccc([CH]S)cc1 + [OH] (hydroxyl radical)	330.6
C-S	N#Cc1ccc([CH]O)cc1 + [SH] (sulfanyl radical)	245.0
C-H	N#Cc1[c]cc(C(O)S)cc1 + [H] (hydrogen atom)	479.7
C-H	N#Cc1c[c]c(C(O)S)cc1 + [H] (hydrogen atom)	475.8
C-H	N#Cc1ccc([C](O)S)cc1 + [H] (hydrogen atom)	338.2
O-H	N#Cc1ccc(C([O])S)cc1 + [H] (hydrogen atom)	434.5
S-H	N#Cc1ccc(C(O)[S])cc1 + [H] (hydrogen atom)	369.1

## O=[N+]([O-])COS(=O)(=O)O

bond	radicals formed	bond dissociation enthalpy (kJ/mol)
C-O	[CH2][N+](=O)[O-] + [O]S(=O)(=O)O	369.1
O-S	[O]C[N+](=O)[O-] + O=[S](=O)O	348.7
O-S	O=[N+]([O-])CO[S](=O)=O + [OH] (hydroxyl radical)	398.8
C-H	O=[N+]([O-])[CH]OS(=O)(=O)O + [H] (hydrogen atom)	411.1
O-H	[O]S(=O)(=O)OC[N+](=O)[O-] + [H] (hydrogen atom)	477.9
C-N	O=[N+][O-] + [CH2]OS(=O)(=O)O	254.6

## CSc1nc2ccc(C3CC3)cc2[nH]1

bond	radicals formed	bond dissociation enthalpy (kJ/mol)
C-S	[CH3] (methyl radical) + [S]c1nc2ccc(C3CC3)cc2[nH]1	276.3
C-S	C[S] + [c]1nc2ccc(C3CC3)cc2[nH]1	384.8
C-C	CSc1nc2cc[c]cc2[nH]1 + [CH]1CC1	470.6
C-H	[CH2]Sc1nc2ccc(C3CC3)cc2[nH]1 + [H] (hydrogen atom)	400.3
C-H	CSc1nc2[c]cc(C3CC3)cc2[nH]1 + [H] (hydrogen atom)	477.7
C-H	CSc1nc2c[c]c(C3CC3)cc2[nH]1 + [H] (hydrogen atom)	469.9
C-H	CSc1nc2ccc([C]3CC3)cc2[nH]1 + [H] (hydrogen atom)	405.2
C-H	CSc1nc2ccc(C3[CH]C3)cc2[nH]1 + [H] (hydrogen atom)	451.3
C-H	CSc1nc2ccc(C3CC3)[c]c2[nH]1 + [H] (hydrogen atom)	473.4
N-H	CSC1=Nc2ccc(C3CC3)cc2[N]1 + [H] (hydrogen atom)	382.9

## C#CCSCNC(C)=O

bond	radicals formed	bond dissociation enthalpy (kJ/mol)
C-C	[C]#C + [CH2]SCNC(C)=O	489.8
C-S	C#C[CH2] + CC(=O)NC[S]	264.4
C-S	C#CC[S] + [CH2]NC(C)=O	292.6
C-N	C#CCS[CH2] + CC([NH])=O	376.4
C-N	C#CCSC[NH] + C[C]=O (acetyl radical)	404.2
C-C	C#CCSCN[C]=O + [CH3] (methyl radical)	373.2
C-H	[C]#CCSCNC(C)=O + [H] (hydrogen atom)	556.0
C-H	C#C[CH]SCNC(C)=O + [H] (hydrogen atom)	352.4
C-H	C#CCS[CH]NC(C)=O + [H] (hydrogen atom)	378.6
C-H	C#CCSCNC([CH2])=O + [H] (hydrogen atom)	412.9